Distorted molecules: calculated positions (Å) and forces (eV/Å, ±0.009); atoms in the order of the SMILES, hydrogens last

# COCC(=S)CC(C)=O

Energy above the relaxed shape: 0.486 eV

atom x y z Fx Fy Fz
C1 -2.333 -0.362 0.973 0.035 -1.476 1.352
O2 -1.337 0.178 0.138 -0.369 -0.029 0.389
C3 -0.679 1.257 0.763 -2.137 1.612 -0.947
C4 0.440 1.716 -0.116 -0.305 -0.987 0.629
S5 1.029 3.177 0.024 0.646 1.656 0.074
C6 1.008 0.686 -0.995 -1.184 -2.397 0.568
C7 1.380 -0.630 -0.191 0.220 -0.335 -0.136
C8 1.556 -1.906 -1.067 2.125 1.584 2.259
O9 1.562 -0.661 1.013 -0.259 0.358 -1.051
H10 -2.804 -1.208 0.419 0.326 0.726 0.474
H11 -3.111 0.341 1.318 0.283 0.125 -0.591
H12 -1.896 -0.774 1.963 -0.335 0.448 -1.522
H13 -0.364 1.005 1.741 0.797 -0.513 1.005
H14 -1.412 2.125 0.916 0.851 -0.956 -0.321
H15 1.878 1.004 -1.486 1.222 0.605 -0.729
H16 0.254 0.378 -1.751 0.421 0.159 0.382
H17 2.016 -2.686 -0.435 -0.273 0.378 -0.439
H18 0.619 -2.174 -1.384 -2.194 -0.814 -0.978
H19 2.196 -1.639 -1.893 0.131 -0.142 -0.418

# O=[N+]([O-])O[C@H]1C[C@H](C(F)(F)F)CO1

Energy above the relaxed shape: 0.178 eV

atom x y z Fx Fy Fz
O1 -1.063 -2.157 -2.757 -0.334 0.596 0.554
N2 -1.878 -1.532 -2.110 1.001 0.006 -0.292
O3 -3.045 -1.688 -2.004 -0.893 -0.239 0.018
O4 -1.437 -0.388 -1.357 0.797 -0.345 -0.142
C5 0.020 -0.343 -1.211 -0.231 0.648 0.309
C6 0.313 0.992 -0.540 -2.689 -0.181 -0.011
C7 0.122 0.652 0.939 -0.998 -0.770 -0.218
C8 1.150 1.288 1.776 0.143 -0.332 1.328
F9 1.069 2.604 1.697 0.412 0.688 -0.265
F10 2.395 0.889 1.492 0.002 0.298 -0.313
F11 0.960 0.980 3.074 -0.031 -0.104 0.103
C12 0.188 -0.913 0.988 0.227 1.181 0.331
O13 0.479 -1.287 -0.337 0.116 -1.182 -0.360
H14 0.477 -0.476 -2.171 0.114 -0.236 -0.357
H15 1.295 1.291 -0.729 1.493 0.429 -0.476
H16 -0.416 1.741 -0.898 0.599 -0.172 0.254
H17 -0.855 0.989 1.324 0.467 -0.044 -0.228
H18 0.991 -1.263 1.635 -0.059 -0.084 -0.131
H19 -0.758 -1.312 1.335 -0.137 -0.157 -0.105